# Electron affinities of radicals (calculated, gas phase, 298.15 K, machine-learned potential, ±1.9 kJ/mol)

radical,anion,electron affinity (kJ/mol)
Cc1cc([NH])n[nH]1,Cc1cc([NH-])n[nH]1,115.9
COc1cc([NH])[nH]n1,COc1cc([NH-])[nH]n1,162.1
Cc1cc([O])n[nH]1,Cc1cc([O-])n[nH]1,179.6
CCc1cc([O])n[nH]1,CCc1cc([O-])n[nH]1,181.3
COc1cc([O])n[nH]1,COc1cc([O-])n[nH]1,183.2
COC1=N[N]C(N)=C1,COc1cc(N)[n-]n1,202.7
CC1=CC(N)=N[N]1,Cc1cc(N)n[n-]1,204.0
CCc1cc([O])[nH]n1,CCc1cc([O-])[nH]n1,206.9
CSc1cc([S])n[nH]1,CSc1cc([S-])n[nH]1,223.3
COC1=CC(O)=N[N]1,COc1cc(O)n[n-]1,233.0
CCC1=CC(O)=N[N]1,CCc1cc(O)n[n-]1,242.0
CCC1=N[N]C(O)=C1,CCc1cc(O)[n-]n1,242.0
Cc1cc(C[O])[nH]n1,Cc1cc(C[O-])[nH]n1,243.3
CC1=N[N]C(CO)=C1,Cc1cc(CO)[n-]n1,292.2
CC1=CC(C=O)=N[N]1,Cc1cc(C=O)n[n-]1,337.1